## Enthalpies of homolysis of NCNCF, calculated (isolated molecules, 298.15 K, machine-learned potential, ±1.7 kJ/mol)

| bond | radicals formed | enthalpy of homolysis (kJ/mol) |
| --- | --- | --- |
| C-N | amino radical ([NH2]) + [CH2]NCF | 350 |
| C-N | [CH2]N + [NH]CF | 344 |
| C-N | [NH]CN + [CH2]F | 385 |
| C-F | [CH2]NCN + fluorine atom ([F]) | 474 |
| N-H | [NH]CNCF + hydrogen atom ([H]) | 426 |
| C-H | N[CH]NCF + hydrogen atom ([H]) | 386 |
| N-H | NC[N]CF + hydrogen atom ([H]) | 419 |
| C-H | NCN[CH]F + hydrogen atom ([H]) | 417 |